**Enthalpies of homolysis, computed (gas phase, 298.15 K, some bonds left out, ±0.5 kcal/mol)**

O=C(CCc1ccccc1)Nc1ccccc1

| bond | radicals formed | enthalpy of homolysis (kcal/mol) |
| --- | --- | --- |
| C-C | [CH2]C(=O)Nc1ccccc1 + [CH2]c1ccccc1 | 75.4 |
| C-N | O=[C]CCc1ccccc1 + [NH]c1ccccc1 | 84.8 |
| C-H | O=C(C[CH]c1ccccc1)Nc1ccccc1 + [H] | 88.1 |
| C-C | O=[C]Nc1ccccc1 + [CH2]Cc1ccccc1 | 89.6 |
| C-H | O=C([CH]Cc1ccccc1)Nc1ccccc1 + [H] | 94.7 |
| N-H | O=C(CCc1ccccc1)[N]c1ccccc1 + [H] | 95.7 |
| C-C | [CH2]CC(=O)Nc1ccccc1 + [c]1ccccc1 | 104.7 |
| C-N | [NH]C(=O)CCc1ccccc1 + [c]1ccccc1 | 111.2 |
| C-H | O=C(CCc1[c]cccc1)Nc1ccccc1 + [H] | 112.4 |
| C-H | O=C(CCc1c[c]ccc1)Nc1ccccc1 + [H] | 112.5 |
| C-H | O=C(CCc1ccccc1)Nc1c[c]ccc1 + [H] | 112.5 |
| C-H | O=C(CCc1cc[c]cc1)Nc1ccccc1 + [H] | 113.0 |
| C-H | O=C(CCc1ccccc1)Nc1cc[c]cc1 + [H] | 113.3 |
| C-H | O=C(CCc1ccccc1)Nc1[c]cccc1 + [H] | 113.3 |

COCOC(=O)C(O)S(C)(=O)=O

| bond | radicals formed | enthalpy of homolysis (kcal/mol) |
| --- | --- | --- |
| C-S | COCOC(=O)[CH]O + C[S](=O)=O | 54.0 |
| C-S | COCOC(=O)C(O)[S](=O)=O + [CH3] | 71.5 |
| C-C | COCO[C]=O + CS(=O)(=O)[CH]O | 84.1 |
| C-O | [CH3] + CS(=O)(=O)C(O)C(=O)OC[O] | 84.3 |
| C-H | COCOC(=O)[C](O)S(C)(=O)=O + [H] | 89.3 |
| C-O | C[O] + [CH2]OC(=O)C(O)S(C)(=O)=O | 91.2 |
| C-O | COCOC(=O)[CH]S(C)(=O)=O + [OH] | 94.6 |
| C-O | [CH2]OC + CS(=O)(=O)C(O)C([O])=O | 95.7 |
| C-H | CO[CH]OC(=O)C(O)S(C)(=O)=O + [H] | 98.9 |
| C-H | [CH2]OCOC(=O)C(O)S(C)(=O)=O + [H] | 99.2 |
| C-O | COC[O] + CS(=O)(=O)C(O)[C]=O | 100.6 |
| C-H | [CH2]S(=O)(=O)C(O)C(=O)OCOC + [H] | 104.8 |

CN(C)c1cscc1CO

| bond | radicals formed | enthalpy of homolysis (kcal/mol) |
| --- | --- | --- |
| C-N | [CH3] + C[N]c1cscc1CO | 66.0 |
| C-H | CN(C)c1cscc1[CH]O + [H] | 82.4 |
| C-O | [CH2]c1cscc1N(C)C + [OH] | 82.9 |
| C-H | [CH2]N(C)c1cscc1CO + [H] | 93.3 |
| C-N | C[N]C + OCc1[c]csc1 | 98.1 |
| C-C | CN(C)c1[c]csc1 + [CH2]O | 101.9 |
| O-H | CN(C)c1cscc1C[O] + [H] | 106.6 |
| C-H | CN(C)c1cs[c]c1CO + [H] | 117.5 |
| C-H | CN(C)c1[c]scc1CO + [H] | 117.6 |

CN(C)C1CN=NN1

| bond | radicals formed | enthalpy of homolysis (kcal/mol) |
| --- | --- | --- |
| C-N | C[N]C + [CH]1CN=NN1 | 74.9 |
| C-N | [CH3] + C[N]C1CN=NN1 | 81.4 |
| C-H | CN(C)C1[CH]N=NN1 + [H] | 84.6 |
| C-H | [CH2]N(C)C1CN=NN1 + [H] | 92.1 |
| C-H | CN(C)[C]1CN=NN1 + [H] | 92.1 |
| N-H | CN(C)C1CN=N[N]1 + [H] | 96.0 |